Proton affinities of CCOC1CCC1CN, calculated (isolated molecules, 298.15 K, machine-learned potential, ±0.5 kcal/mol):

ion formed: atom; proton affinity (kcal/mol)
CCOC1CCC1C[NH3+]: N; 232.4